Reaction enthalpies from bond strengths, calculated (gas phase, 298.15 K, bond dissociation enthalpies in kcal/mol, from a machine-learned potential, ±0.5 kcal/mol)

Cc1sccc1[N+](=O)[O-] + BrBr (bromine) → Cc1sc(Br)cc1[N+](=O)[O-] + Br (hydrogen bromide)
Broken: C-H in Cc1sccc1[N+](=O)[O-] 118.3, Br-Br in BrBr (bromine) 46.0
Formed: C-Br in Cc1sc(Br)cc1[N+](=O)[O-] 83.4, H-Br in Br (hydrogen bromide) 87.2
ΔH = 164.3 - 170.6 = -6.3 kcal/mol

Cc1scnc1Cl + N (ammonia) → Nc1scnc1Cl + C (methane)
Broken: C-C in Cc1scnc1Cl 111.7, N-H in N (ammonia) 107.2
Formed: C-N in Nc1scnc1Cl 108.7, C-H in C (methane) 104.7
ΔH = 218.9 - 213.4 = 5.5 kcal/mol